Calculated geometry (isolated molecules, Å, at the energy minimum)

**CO[C@@]1(SC)OCCC[C@H]1[N+](=O)[O-], C7H13NO4S**

26
CO[C@@]1(SC)OCCC[C@H]1[N+](=O)[O-]
C 0.7328 1.5281 1.7805
O 0.6653 0.3767 0.9433
C -0.4723 0.2794 0.1596
S -2.0366 0.2583 1.1086
C -1.6312 -0.9104 2.4261
O -0.6632 1.3990 -0.6683
C 0.4456 1.6699 -1.5352
C 0.7015 0.5136 -2.4788
C 0.9033 -0.7690 -1.6804
C -0.2956 -0.9432 -0.7637
N -0.1759 -2.2245 0.0062
O 0.8872 -2.4739 0.5488
O -1.1634 -2.9479 0.0290
H 0.6298 2.4431 1.1993
H 1.7113 1.4893 2.2476
H -0.0481 1.5058 2.5386
H -2.3030 -0.6746 3.2479
H -0.6043 -0.7671 2.7535
H -1.7848 -1.9389 2.1169
H 1.3355 1.8750 -0.9357
H 0.1645 2.5738 -2.0682
H -0.1496 0.4048 -3.1535
H 1.5815 0.7276 -3.0857
H 0.9846 -1.6333 -2.3392
H 1.8061 -0.7151 -1.0750
H -1.2210 -1.0465 -1.3222

Rotational constants (GHz): 0.882, 0.762, 0.553

**COC1(SCn2nc(O)cc2C#N)CCCCC1, C12H17N3O2S**

35
COC1(SCn2nc(O)cc2C#N)CCCCC1
C 2.0993 1.4287 -0.8273
O 0.8307 0.8427 -0.5842
C 0.8015 -0.5519 -0.4068
S 1.5895 -1.0297 1.2029
C 1.1670 0.3841 2.2377
N -0.2419 0.6138 2.4521
N -1.0029 -0.2990 3.0824
C -2.2303 0.1979 3.0457
O -3.2701 -0.4496 3.5979
C -2.2953 1.4367 2.3913
C -0.9829 1.6668 2.0223
C -0.4048 2.7822 1.3591
N 0.0729 3.7048 0.8472
C 1.5619 -1.3226 -1.4856
C 0.9368 -1.1104 -2.8619
C -0.5350 -1.5065 -2.8639
C -1.2986 -0.7376 -1.7928
C -0.6730 -0.9469 -0.4161
H 2.4386 1.2349 -1.8459
H 2.8486 1.0518 -0.1270
H 1.9659 2.4977 -0.6875
H 1.6428 0.1815 3.1951
H 1.5741 1.2998 1.8169
H -2.9316 -1.2686 3.9728
H -3.1470 2.0685 2.2245
H 2.6135 -1.0364 -1.4779
H 1.5232 -2.3832 -1.2218
H 1.0240 -0.0577 -3.1416
H 1.4918 -1.6860 -3.6035
H -0.6182 -2.5802 -2.6692
H -0.9722 -1.3261 -3.8465
H -1.2916 0.3274 -2.0318
H -2.3415 -1.0560 -1.7649
H -0.7374 -1.9983 -0.1298
H -1.2082 -0.3725 0.3386

Rotational constants (GHz): 0.572, 0.297, 0.272

**CO[C@@]1([N+](=O)[O-])CC[C@@H](N)C1, C6H12N2O3**

23
CO[C@@]1([N+](=O)[O-])CC[C@@H](N)C1
C 0.1619 -0.4043 2.7722
O 0.2303 -1.1525 1.5645
C 0.5609 -0.4391 0.4374
N 2.0555 -0.0310 0.5164
O 2.4245 0.8142 -0.2867
O 2.7679 -0.5919 1.3259
C 0.4078 -1.3459 -0.7977
C -0.7776 -0.7555 -1.5578
C -0.6205 0.7431 -1.3310
N -1.8435 1.4773 -1.6298
C -0.2877 0.8103 0.1578
H -0.0509 -1.1235 3.5556
H -0.6382 0.3349 2.7339
H 1.1115 0.0856 2.9850
H 1.3093 -1.2912 -1.4059
H 0.2676 -2.3725 -0.4711
H -1.7220 -1.0754 -1.1141
H -0.7810 -1.0328 -2.6108
H 0.2475 1.0950 -1.8993
H -2.0964 1.3483 -2.6013
H -1.6964 2.4711 -1.5056
H 0.1959 1.7358 0.4598
H -1.2262 0.6999 0.7027

Rotational constants (GHz): 1.736, 0.860, 0.759

**CO[C@@]1([N+](=O)[O-])CC[C@H](N)C1, C6H12N2O3**

23
CO[C@@]1([N+](=O)[O-])CC[C@H](N)C1
C 1.1897 -1.3140 -2.2728
O 1.6422 -0.6739 -1.0875
C 0.6570 -0.3683 -0.1819
N 0.0843 -1.6995 0.3892
O -1.0852 -1.7018 0.7528
O 0.8459 -2.6418 0.4801
C 1.2412 0.3805 1.0094
C 0.0245 0.9873 1.6952
C -0.9320 1.3767 0.5541
N -2.3116 1.2577 0.9905
C -0.4993 0.5059 -0.6631
H 0.4915 -0.6803 -2.8208
H 0.7191 -2.2716 -2.0454
H 2.0723 -1.4875 -2.8783
H 1.8507 -0.2670 1.6357
H 1.8853 1.1525 0.5867
H 0.2733 1.8365 2.3267
H -0.4686 0.2459 2.3237
H -0.7721 2.4236 0.2952
H -2.5302 0.2817 1.1513
H -2.9454 1.5941 0.2781
H -0.1002 1.1329 -1.4612
H -1.3324 -0.0696 -1.0577

Rotational constants (GHz): 1.731, 0.928, 0.837